Conformers (calculated, gas phase, atoms numbered as in the SMILES, hydrogens last, ±0.4 kJ/mol)

NC/N=C/CCc1ccccc1

conformer: shape, relative energy (kJ/mol)
1: H13-N1-C2-N3 -57°; N1-C2-N3-C4 116°; N3-C4-C5-C6 116°; C4-C5-C6-C7 -56°; C5-C6-C7-C8 -74°, 0.0
2: H13-N1-C2-N3 -60°; N1-C2-N3-C4 125°; N3-C4-C5-C6 -111°; C4-C5-C6-C7 -178°; C5-C6-C7-C8 -84°, 2.4
3: H13-N1-C2-N3 -60°; N1-C2-N3-C4 118°; N3-C4-C5-C6 65°; C4-C5-C6-C7 59°; C5-C6-C7-C8 75°, 3.9
4: H13-N1-C2-N3 -58°; N1-C2-N3-C4 178°; N3-C4-C5-C6 1°; C4-C5-C6-C7 180°; C5-C6-C7-C8 -89°, 6.6

CC(C)C1CCN(Cl)CC1

1: C1-C2-C4-C5 57°; C2 on C4 equatorial; Cl8 on N7 equatorial, 0.0
2: C1-C2-C4-C5 -170°; C2 on C4 equatorial; Cl8 on N7 equatorial, 1.5
3: C1-C2-C4-C5 -59°, 27.7
4: C1-C2-C4-C5 -178°, 29.4
5: C1-C2-C4-C5 -172°, 32.6

C[C@H](B(O)O)c1c(N)cc(CCCc2cncnc2)nc1C(N)=O

1: C1-C2-B3-O4 28°; C2-B3-O4-H29 -25°; C2-B3-O5-H30 -174°; C1-C2-C6-C7 -91°; C6-C7-N8-H31 25°, 0.0
2: C1-C2-B3-O4 -172°; C2-B3-O4-H29 -173°; C2-B3-O5-H30 -25°; C1-C2-C6-C7 -89°; C6-C7-N8-H31 163°, 2.3
3: C1-C2-B3-O4 33°; C2-B3-O4-H29 169°; C2-B3-O5-H30 -173°; C1-C2-C6-C7 -84°; C6-C7-N8-H31 162°, 14.7
4: C1-C2-B3-O4 -170°; C2-B3-O4-H29 9°; C2-B3-O5-H30 -22°; C1-C2-C6-C7 -92°; C6-C7-N8-H31 26°, 24.1

FNC(=S)NC1CCC1

1: F1-N2-C3-S4 157°; N2-C3-N5-C6 -175°; C3-N5-C6-C7 -173°, 0.0
2: F1-N2-C3-S4 -158°; N2-C3-N5-C6 175°; C3-N5-C6-C7 177°, 6.5
3: F1-N2-C3-S4 -158°; N2-C3-N5-C6 174°; C3-N5-C6-C7 54°, 9.0
4: F1-N2-C3-S4 142°; N2-C3-N5-C6 -13°; C3-N5-C6-C7 -49°, 17.9
5: F1-N2-C3-S4 3°; N2-C3-N5-C6 -178°; C3-N5-C6-C7 -78°, 34.4

C(=N/c1ncns1)/[C@H]1C[C@H]2CCNC[C@H]2CN1

1: C1-N2-C3-N4 54°; N2-C1-C8-C9 149°, 0.0
2: C1-N2-C3-N4 52°; N2-C1-C8-C9 146°, 6.0
3: C1-N2-C3-N4 -53°; N2-C1-C8-C9 101°, 8.1
4: C1-N2-C3-N4 52°; N2-C1-C8-C9 67°, 14.1
5: C1-N2-C3-N4 -50°; N2-C1-C8-C9 99°, 14.4

C(=N\c1ncns1)/[C@H]1C[C@H]2CCNC[C@H]2CN1

1: C1-N2-C3-N4 1°; N2-C1-C8-C9 -105°; C1 on C8 equatorial; C11 on C10 equatorial; C14 on C15 axial; C9 on C10 axial; C16 on C15 equatorial, 0.0
2: C1-N2-C3-N4 -28°; N2-C1-C8-C9 2°; C1 on C8 equatorial; C11 on C10 equatorial; C14 on C15 axial; C9 on C10 axial; C16 on C15 equatorial, 0.6
3: C1-N2-C3-N4 18°; N2-C1-C8-C9 5°; C1 on C8 equatorial; C11 on C10 equatorial; C14 on C15 axial; C9 on C10 axial; C16 on C15 equatorial, 1.0
4: C1-N2-C3-N4 27°; N2-C1-C8-C9 94°; C1 on C8 equatorial; C11 on C10 equatorial; C14 on C15 axial; C9 on C10 axial; C16 on C15 equatorial, 4.2
5: C1-N2-C3-N4 -2°; N2-C1-C8-C9 -111°; hydrogen bond N17-H···N2 2.21 Å, 16.2